**Isomers of C5H8BNO3 (computed, isolated molecules, 298.15 K, machine-learned potential, ±0.2 kcal/mol)**

isomer	enthalpy above the lowest of these (kcal/mol)
N#C[C@H](C[C@@H]1CO1)B(O)O	0.3
N#C[C@H](C[C@H]1CO1)B(O)O	0.0